**Reaction enthalpies from bond strengths (computed, isolated molecules, 298.15 K, bond dissociation enthalpies in kJ/mol, ±2 kJ/mol)**

CCc1cccnc1CC#N + hydrogen chloride (Cl) → CCc1cccnc1Cl + acetonitrile (CC#N)
Broken: C-C in CCc1cccnc1CC#N 380.8, Cl-H in hydrogen chloride (Cl) 431.1
Formed: C-Cl in CCc1cccnc1Cl 389.3, C-H in acetonitrile (CC#N) 403.1
ΔH = 811.9 - 792.4 = 19.5 kJ/mol